Heats of reaction (computed, gas phase, 298.15 K, ±3 kJ/mol):

| reaction | type | reaction enthalpy (kJ/mol) |
| --- | --- | --- |
| COC=CNC(C)=O + Cl ⇌ COC(Cl)CNC(C)=O | addition of hydrogen chloride to the C=C bond | -64 |
| COC=CNC(C)=O + BrBr ⇌ COC(Br)C(Br)NC(C)=O | addition of bromine to the C=C bond | -118 |
| COC=CNC(C)=O + O ⇌ COCC(O)NC(C)=O | addition of water to the C=C bond | -45 |
| COC=CNC(C)=O + C=CC=C ⇌ COC1CC=CCC1NC(C)=O | Diels-Alder reaction with 1,3-butadiene | -159 |
| COC=CNC(C)=O + Br ⇌ COC(Br)CNC(C)=O | addition of hydrogen bromide to the C=C bond | -71 |
| COC=CNC(C)=O + [H][H] ⇌ COCCNC(C)=O | hydrogenation of the C=C bond | -104 |
| COC=CNC(C)=O + Cl ⇌ COCC(Cl)NC(C)=O | addition of hydrogen chloride to the C=C bond | -47 |
| COC=CNC(C)=O + ClCl ⇌ COC=CNC(=O)CCl + Cl | chlorination of a saturated carbon | -112 |
| COC=COCC(N)=O + O ⇌ COC(O)COCC(N)=O | addition of water to the C=C bond | -77 |
| COC=COCC(N)=O + C ⇌ CC(N)=O + COC=COC | exchange of groups with methane | 25 |
| COC=COCC(N)=O + ClCl ⇌ COC=COC(Cl)C(N)=O + Cl | chlorination of a saturated carbon | -119 |
| COC=COCC(N)=O + BrBr ⇌ COC(Br)C(Br)OCC(N)=O | addition of bromine to the C=C bond | -132 |
| COC=COCC(N)=O + ClCl ⇌ NC(=O)COC=COCCl + Cl | chlorination of a saturated carbon | -129 |
| COC=COCC(N)=O + Br ⇌ COCC(Br)OCC(N)=O | addition of hydrogen bromide to the C=C bond | -69 |
| COC=COCC(N)=O + Cl ⇌ COC(Cl)COCC(N)=O | addition of hydrogen chloride to the C=C bond | -71 |
| COC=COCC(N)=O + O ⇌ COCC(O)OCC(N)=O | addition of water to the C=C bond | -66 |
| COC=COCF + Br ⇌ COCC(Br)OCF | addition of hydrogen bromide to the C=C bond | -73 |
| COC=COCF + Br ⇌ COC(Br)COCF | addition of hydrogen bromide to the C=C bond | -82 |
| COC=COCF + [H][H] ⇌ COCCOCF | hydrogenation of the C=C bond | -119 |
| COC=COCF + Cl ⇌ COCC(Cl)OCF | addition of hydrogen chloride to the C=C bond | -67 |
| COC=COCF + O ⇌ COC(O)COCF | addition of water to the C=C bond | -69 |
| COC=COCF + Cl ⇌ COC(Cl)COCF | addition of hydrogen chloride to the C=C bond | -75 |
| COC=COCF + ClCl ⇌ COC=COC(F)Cl + Cl | chlorination of a saturated carbon | -132 |
| COC=COCF + BrBr ⇌ COC(Br)C(Br)OCF | addition of bromine to the C=C bond | -129 |
| COC=C[SiH3] + [H][H] ⇌ COCC[SiH3] | hydrogenation of the C=C bond | -94 |
| COC=C[SiH3] + Br ⇌ COCC([SiH3])Br | addition of hydrogen bromide to the C=C bond | -35 |
| COC=C[SiH3] + Cl ⇌ COC(Cl)C[SiH3] | addition of hydrogen chloride to the C=C bond | -56 |
| COC=C[SiH3] + O ⇌ COCC(O)[SiH3] | addition of water to the C=C bond | 2 |
| COC=C[SiH3] + Br ⇌ COC(Br)C[SiH3] | addition of hydrogen bromide to the C=C bond | -63 |
| COC=C[SiH3] + Cl ⇌ COCC([SiH3])Cl | addition of hydrogen chloride to the C=C bond | -23 |
| COC=C[SiH3] + C=CC=C ⇌ COC1CC=CCC1[SiH3] | Diels-Alder reaction with 1,3-butadiene | -139 |
| COC=C[SiH3] + BrBr ⇌ COC(Br)C([SiH3])Br | addition of bromine to the C=C bond | -102 |
| CP(C)C=COCF + ClCl ⇌ CP(C)C=COC(F)Cl + Cl | chlorination of a saturated carbon | -126 |
| CP(C)C=COCF + ClCl ⇌ CP(C=COCF)CCl + Cl | chlorination of a saturated carbon | -109 |
| CP(C)C=COCF + Cl ⇌ CP(C)C(Cl)COCF | addition of hydrogen chloride to the C=C bond | -44 |
| CP(C)C=COCF + Cl ⇌ CP(C)CC(Cl)OCF | addition of hydrogen chloride to the C=C bond | -62 |
| CP(C)C=COCF + C=CC=C ⇌ CP(C)C1CC=CCC1OCF | Diels-Alder reaction with 1,3-butadiene | -153 |
| CP(C)C=COCF + O ⇌ CP(C)C(O)COCF | addition of water to the C=C bond | -22 |
| CP(C)C=COCF + [H][H] ⇌ CP(C)CCOCF | hydrogenation of the C=C bond | -109 |
| CP(C)C=COCF + Br ⇌ CP(C)CC(Br)OCF | addition of hydrogen bromide to the C=C bond | -66 |
| CS(=O)COC=CCF + C ⇌ CC=COCS(C)=O + CF | exchange of groups with methane | 20 |
| CS(=O)COC=CCF + BrBr ⇌ CS(=O)COC(Br)C(Br)CF | addition of bromine to the C=C bond | -112 |
| CS(=O)COC=CCF + Cl ⇌ CS(=O)COCC(Cl)CF | addition of hydrogen chloride to the C=C bond | -52 |
| CS(=O)COC=CCF + O ⇌ CS(=O)COC(O)CCF | addition of water to the C=C bond | -87 |
| CS(=O)COC=CCF + C ⇌ C=COCS(C)=O + CCF | exchange of groups with methane | 9 |
| CS(=O)COC=CCF + Cl ⇌ CS(=O)COC(Cl)CCF | addition of hydrogen chloride to the C=C bond | -79 |
| CS(=O)COC=CCF + ClCl ⇌ CS(=O)C(Cl)OC=CCF + Cl | chlorination of a saturated carbon | -118 |
| CS(=O)COC=CCF + Br ⇌ CS(=O)COC(Br)CCF | addition of hydrogen bromide to the C=C bond | -83 |
| CSC=COCC=O + ClCl ⇌ O=CCOC=CSCCl + Cl | chlorination of a saturated carbon | -114 |
| CSC=COCC=O + CO ⇌ COC(O)COC=CSC | addition of methanol to the carbonyl group | -58 |
| CSC=COCC=O + O ⇌ CSC=COCC(O)O | hydration of the carbonyl group | -30 |
| CSC=COCC=O + ClCl ⇌ CSC=COC(Cl)C=O + Cl | chlorination of a saturated carbon | -121 |
| CSC=COCC=O + Cl ⇌ CSC(Cl)COCC=O | addition of hydrogen chloride to the C=C bond | -40 |
| CSC=COCC=O + [H][H] ⇌ CSCCOCC=O | hydrogenation of the C=C bond | -103 |
| CSC=COCC=O + Br ⇌ CSC(Br)COCC=O | addition of hydrogen bromide to the C=C bond | -49 |
| CSC=COCC=O + CN ⇌ CN=CCOC=CSC + O | imine formation with methylamine | -25 |
| CSCOC=CS(C)=O + [H][H] ⇌ CSCOCCS(C)=O | hydrogenation of the C=C bond | -115 |
| CSCOC=CS(C)=O + C=CC=C ⇌ CSCOC1CC=CCC1S(C)=O | Diels-Alder reaction with 1,3-butadiene | -170 |
| CSCOC=CS(C)=O + O ⇌ CSCOCC(O)S(C)=O | addition of water to the C=C bond | -40 |
| CSCOC=CS(C)=O + Br ⇌ CSCOC(Br)CS(C)=O | addition of hydrogen bromide to the C=C bond | -72 |
| CSCOC=CS(C)=O + O ⇌ CSCOC(O)CS(C)=O | addition of water to the C=C bond | -72 |
| CSCOC=CS(C)=O + ClCl ⇌ CSC(Cl)OC=CS(C)=O + Cl | chlorination of a saturated carbon | -115 |
| CSCOC=CS(C)=O + Cl ⇌ CSCOC(Cl)CS(C)=O | addition of hydrogen chloride to the C=C bond | -68 |
| CSCOC=CS(C)=O + BrBr ⇌ CSCOC(Br)C(Br)S(C)=O | addition of bromine to the C=C bond | -103 |
| ClCC=COCCl + Br ⇌ ClCCC(Br)OCCl | addition of hydrogen bromide to the C=C bond | -81 |
| ClCC=COCCl + O ⇌ OC(CCl)COCCl | addition of water to the C=C bond | -45 |
| ClCC=COCCl + O ⇌ OCOC=CCCl + Cl | exchange of chlorine for hydroxyl | 0 |
| ClCC=COCCl + C=CC=C ⇌ ClCOC1CC=CCC1CCl | Diels-Alder reaction with 1,3-butadiene | -174 |
| ClCC=COCCl + Cl ⇌ ClCOCC(Cl)CCl | addition of hydrogen chloride to the C=C bond | -54 |
| ClCC=COCCl + ClCl ⇌ ClCOC=CC(Cl)Cl + Cl | chlorination of a saturated carbon | -110 |
| ClCC=COCCl + BrBr ⇌ ClCOC(Br)C(Br)CCl | addition of bromine to the C=C bond | -117 |
| ClCC=COCCl + Br ⇌ ClCOCC(Br)CCl | addition of hydrogen bromide to the C=C bond | -65 |
| FC=COCBr + N ⇌ NCOC=CF + Br | exchange of bromine for amino | -9 |
| FC=COCBr + C=CC=C ⇌ FC1CC=CCC1OCBr | Diels-Alder reaction with 1,3-butadiene | -201 |
| FC=COCBr + Cl ⇌ FC(Cl)COCBr | addition of hydrogen chloride to the C=C bond | -73 |
| FC=COCBr + Br ⇌ FC(Br)COCBr | addition of hydrogen bromide to the C=C bond | -78 |
| FC=COCBr + O ⇌ OC(F)COCBr | addition of water to the C=C bond | -92 |
| FC=COCBr + Br ⇌ FCC(Br)OCBr | addition of hydrogen bromide to the C=C bond | -87 |
| FC=COCBr + Cl ⇌ FC=COCCl + Br | exchange of bromine for chlorine | 7 |
| FC=COCBr + ClCl ⇌ FC=COC(Cl)Br + Cl | chlorination of a saturated carbon | -113 |
| N#CC=COCB(O)O + [H][H] ⇌ N#CCCOCB(O)O | hydrogenation of the C=C bond | -99 |
| N#CC=COCB(O)O + O ⇌ N#CC(O)COCB(O)O | addition of water to the C=C bond | -5 |
| N#CC=COCB(O)O + O ⇌ N#CCC(O)OCB(O)O | addition of water to the C=C bond | -55 |
| N#CC=COCB(O)O + C ⇌ C#N + CC=COCB(O)O | exchange of groups with methane | 46 |
| N#CC=COCB(O)O + ClCl ⇌ N#CC=COC(Cl)B(O)O + Cl | chlorination of a saturated carbon | -117 |
| N#CC=COCB(O)O + Cl ⇌ N#CC(Cl)COCB(O)O | addition of hydrogen chloride to the C=C bond | -10 |
| N#CC=COCB(O)O + Br ⇌ N#CC(Br)COCB(O)O | addition of hydrogen bromide to the C=C bond | -21 |
| N#CC=COCB(O)O + O ⇌ NC(=O)C=COCB(O)O | addition of water to the C≡N bond | -76 |
| N#CCC=COCCF + O ⇌ NC(=O)CC=COCCF | addition of water to the C≡N bond | -75 |
| N#CCC=COCCF + [H][H] ⇌ N#CCCCOCCF | hydrogenation of the C=C bond | -116 |
| N#CCC=COCCF + C ⇌ CCF + COC=CCC#N | exchange of groups with methane | 13 |
| N#CCC=COCCF + Cl ⇌ N#CCC(Cl)COCCF | addition of hydrogen chloride to the C=C bond | -52 |
| N#CCC=COCCF + ClCl ⇌ N#CCC=COC(Cl)CF + Cl | chlorination of a saturated carbon | -129 |
| N#CCC=COCCF + C=CC=C ⇌ N#CCC1CC=CCC1OCCF | Diels-Alder reaction with 1,3-butadiene | -172 |
| N#CCC=COCCF + C ⇌ CC#N + CC=COCCF | exchange of groups with methane | 3 |
| N#CCC=COCCF + ClCl ⇌ N#CCC=COCC(F)Cl + Cl | chlorination of a saturated carbon | -125 |